**Bond dissociation enthalpies, calculated (gas phase, 298.15 K, from a machine-learned potential, ±0.02 eV)**

**C=CCCOC(=S)CNC(C)=O**

bond	radicals formed	bond dissociation enthalpy (eV)
C-H	[CH]=CCCOC(=S)CNC(C)=O + [H] (hydrogen atom)	4.831
N-H	C=CCCOC(=S)C[N]C(C)=O + [H] (hydrogen atom)	4.721
C-H	C=[C]CCOC(=S)CNC(C)=O + [H] (hydrogen atom)	4.680
C-C	[CH]=C (vinyl radical) + [CH2]COC(=S)CNC(C)=O	4.395
C-H	[CH2]C(=O)NCC(=S)OCCC=C + [H] (hydrogen atom)	4.276
C-H	C=CC[CH]OC(=S)CNC(C)=O + [H] (hydrogen atom)	4.258
C-O	C=CCC[O] + CC(=O)NC[C]=S	4.194
C-N	C=CCCOC(=S)C[NH] + C[C]=O (acetyl radical)	4.178
C-C	C=CCCOC(=S)CN[C]=O + [CH3] (methyl radical)	3.858
C-H	C=C[CH]COC(=S)CNC(C)=O + [H] (hydrogen atom)	3.761
C-N	[CH2]C(=S)OCCC=C + CC([NH])=O	3.707
C-C	C=CCCO[C]=S + [CH2]NC(C)=O	3.618
C-H	C=CCCOC(=S)[CH]NC(C)=O + [H] (hydrogen atom)	3.393
C-C	[CH2]C=C (allyl radical) + [CH2]OC(=S)CNC(C)=O	3.261
C-O	[CH2]CC=C + CC(=O)NCC([O])=S	2.846

**C=CCCOC(C)=S**

bond	radicals formed	bond dissociation enthalpy (eV)
C-H	[CH]=CCCOC(C)=S + [H] (hydrogen atom)	4.843
C-H	C=[C]CCOC(C)=S + [H] (hydrogen atom)	4.698
C-C	[CH]=C (vinyl radical) + [CH2]COC(C)=S	4.381
C-H	C=CC[CH]OC(C)=S + [H] (hydrogen atom)	4.260
C-O	C=CCC[O] + C[C]=S	4.142
C-H	[CH2]C(=S)OCCC=C + [H] (hydrogen atom)	3.973
C-C	C=CCCO[C]=S + [CH3] (methyl radical)	3.909
C-H	C=C[CH]COC(C)=S + [H] (hydrogen atom)	3.725
C-C	[CH2]C=C (allyl radical) + [CH2]OC(C)=S	3.250
C-O	[CH2]CC=C + CC([O])=S	2.816

**C=CCOC(=S)CC#N**

bond	radicals formed	bond dissociation enthalpy (eV)
C-H	[CH]=CCOC(=S)CC#N + [H] (hydrogen atom)	4.844
C-H	C=[C]COC(=S)CC#N + [H] (hydrogen atom)	4.765
C-C	[CH2]C(=S)OCC=C + [C]#N	4.624
C-C	[CH]=C (vinyl radical) + [CH2]OC(=S)CC#N	4.345
C-O	C=CC[O] + N#CC[C]=S	4.214
C-H	C=CCOC(=S)[CH]C#N + [H] (hydrogen atom)	3.685
C-H	C=C[CH]OC(=S)CC#N + [H] (hydrogen atom)	3.656
C-C	C=CCO[C]=S + [CH2]C#N	3.436
C-O	[CH2]C=C (allyl radical) + N#CCC([O])=S	2.164

**C=CCOC(=S)CCl**

bond	radicals formed	bond dissociation enthalpy (eV)
C-H	[CH]=CCOC(=S)CCl + [H] (hydrogen atom)	4.843
C-H	C=[C]COC(=S)CCl + [H] (hydrogen atom)	4.767
C-C	[CH]=C (vinyl radical) + [CH2]OC(=S)CCl	4.322
C-O	C=CC[O] + S=[C]CCl	4.149
C-H	C=CCOC(=S)[CH]Cl + [H] (hydrogen atom)	3.695
C-C	C=CCO[C]=S + [CH2]Cl	3.668
C-H	C=C[CH]OC(=S)CCl + [H] (hydrogen atom)	3.647
C-Cl	[CH2]C(=S)OCC=C + [Cl] (chlorine atom)	3.056
C-O	[CH2]C=C (allyl radical) + [O]C(=S)CCl	2.096

**C=CCOC(=S)C[SiH3]**

bond	radicals formed	bond dissociation enthalpy (eV)
C-H	[CH]=CCOC(=S)C[SiH3] + [H] (hydrogen atom)	4.842
C-H	C=[C]COC(=S)C[SiH3] + [H] (hydrogen atom)	4.762
C-C	[CH]=C (vinyl radical) + [CH2]OC(=S)C[SiH3]	4.323
C-O	C=CC[O] + [SiH3]C[C]=S	4.101
Si-H	C=CCOC(=S)C[SiH2] + [H] (hydrogen atom)	3.999
C-H	C=CCOC(=S)[CH][SiH3] + [H] (hydrogen atom)	3.909
C-C	C=CCO[C]=S + [CH2][SiH3]	3.853
C-H	C=C[CH]OC(=S)C[SiH3] + [H] (hydrogen atom)	3.642
C-Si	[CH2]C(=S)OCC=C + [SiH3]	3.366
C-O	[CH2]C=C (allyl radical) + [O]C(=S)C[SiH3]	2.143

**C=CCOC(C)=S**

bond	radicals formed	bond dissociation enthalpy (eV)
C-H	[CH]=CCOC(C)=S + [H] (hydrogen atom)	4.841
C-H	C=[C]COC(C)=S + [H] (hydrogen atom)	4.758
C-C	[CH]=C (vinyl radical) + [CH2]OC(C)=S	4.313
C-O	C=CC[O] + C[C]=S	4.143
C-H	[CH2]C(=S)OCC=C + [H] (hydrogen atom)	3.972
C-C	C=CCO[C]=S + [CH3] (methyl radical)	3.909
C-H	C=C[CH]OC(C)=S + [H] (hydrogen atom)	3.638
C-O	[CH2]C=C (allyl radical) + CC([O])=S	2.129